Computed positions (Å) and forces (eV/Å, ±0.009), distorted molecules. Atoms in the order of the SMILES, hydrogens last

## C#CCNC(=S)NC#CC

Energy above the relaxed shape: 0.700 eV

atom x y z Fx Fy Fz
C1 -1.740 2.318 -2.193 0.013 -0.011 0.006
C2 -0.657 1.795 -2.129 0.008 -0.001 -0.001
C3 0.651 1.151 -2.041 -0.025 0.008 -0.030
N4 0.692 0.290 -0.875 0.027 -0.021 0.016
C5 1.761 -0.465 -0.592 -0.064 -0.072 0.143
S6 3.143 -0.522 -1.505 0.026 0.009 -0.030
N7 1.640 -1.224 0.551 0.285 -0.023 -0.175
C8 0.553 -1.228 1.348 10.444 -0.382 -7.099
C9 -0.369 -1.187 1.965 -12.756 0.485 8.671
C10 -1.645 -1.159 2.855 1.684 -0.086 -1.167
H11 -2.692 2.782 -2.259 -0.005 0.007 -0.001
H12 1.442 1.899 -1.978 -0.002 0.000 0.002
H13 0.846 0.560 -2.936 -0.001 0.008 0.009
H14 -0.105 0.265 -0.259 -0.004 0.015 -0.019
H15 2.439 -1.795 0.768 -0.044 0.036 -0.014
H16 -1.668 -2.036 3.499 0.132 0.028 -0.101
H17 -2.544 -1.174 2.242 0.139 0.012 -0.094
H18 -1.671 -0.272 3.485 0.146 -0.013 -0.115

Bond to hydrogen, length, relaxed length, force on H away from its neighbour:
C1–H11 1.061 1.061 0.008
C3–H12 1.090 1.090 -0.001
C3–H13 1.090 1.090 -0.012
N4–H14 1.008 1.008 -0.009
N7–H15 1.006 1.006 -0.058
C10–H16 1.088 1.088 -0.085
C10–H17 1.088 1.088 -0.062
C10–H18 1.088 1.088 -0.081

## N#C[C@@H](Cl)CCC1CCC1

Energy above the relaxed shape: 0.211 eV

atom x y z Fx Fy Fz
N1 -2.663 -2.660 1.377 0.498 0.739 -2.079
C2 -2.369 -2.325 0.287 -0.024 -0.911 1.800
C3 -1.918 -1.950 -1.070 0.012 0.444 1.059
Cl4 -3.365 -1.783 -2.036 -0.674 0.152 -0.713
C5 -1.113 -0.656 -1.039 -1.220 0.784 -0.344
C6 0.130 -0.733 -0.237 0.726 -1.731 0.892
C7 0.879 0.544 -0.207 1.144 0.921 1.092
C8 0.294 1.718 0.596 -0.470 1.411 -0.758
C9 1.717 2.135 1.056 -0.356 -0.599 0.017
C10 2.146 0.675 0.730 -0.172 0.038 -0.672
H11 -1.334 -2.737 -1.513 0.210 -0.431 0.033
H12 -1.741 0.154 -0.633 -0.035 -0.320 -0.165
H13 -0.903 -0.381 -2.070 0.081 -0.035 -0.144
H14 -0.118 -1.048 0.809 0.221 0.251 -0.707
H15 0.765 -1.541 -0.658 -0.120 0.329 0.275
H16 1.150 0.891 -1.192 0.064 -0.007 -0.472
H17 -0.314 1.341 1.406 -0.130 0.007 0.321
H18 -0.273 2.506 0.035 0.306 -0.781 0.499
H19 1.833 2.496 2.078 -0.007 -0.148 -0.070
H20 2.151 2.875 0.384 0.027 -0.181 -0.071
H21 2.059 0.016 1.584 -0.166 -0.046 0.273
H22 3.117 0.493 0.276 0.085 0.117 -0.067

Bond to hydrogen, length, relaxed length, force on H away from its neighbour:
C3–H11 1.075 1.088 0.416
C5–H12 1.102 1.092 -0.276
C5–H13 1.088 1.090 0.143
C6–H14 1.120 1.093 -0.780
C6–H15 1.111 1.093 -0.412
C7–H16 1.079 1.093 0.445
C8–H17 1.081 1.091 0.311
C8–H18 1.121 1.088 -0.953
C9–H19 1.090 1.088 -0.115
C9–H20 1.090 1.089 -0.068
C10–H21 1.082 1.092 0.257
C10–H22 1.087 1.088 0.084

## N#CCC(=C=O)CCc1ccccc1

Energy above the relaxed shape: 0.387 eV

atom x y z Fx Fy Fz
N1 1.201 -1.803 -2.738 -0.029 -0.299 -0.344
C2 1.538 -1.170 -1.835 -0.351 -0.427 -0.435
C3 1.830 -0.300 -0.730 0.263 -0.424 1.072
C4 1.410 1.093 -1.049 2.621 1.337 1.154
C5 2.350 2.042 -0.934 -0.776 -0.517 0.135
O6 3.136 2.892 -0.810 -0.045 -0.199 -0.166
C7 0.065 1.478 -1.403 -2.215 0.843 -1.370
C8 -1.007 1.575 -0.316 1.104 -0.194 2.328
C9 -1.076 0.294 0.534 -0.805 0.232 -1.618
C10 -0.602 0.262 1.815 -0.005 -1.327 0.214
C11 -0.576 -0.949 2.507 -0.021 -0.248 0.924
C12 -1.065 -2.108 1.934 0.272 -0.712 0.745
C13 -1.539 -2.059 0.635 -0.572 -1.705 0.341
C14 -1.598 -0.900 -0.042 0.753 2.499 -1.014
H15 2.895 -0.356 -0.529 0.207 0.105 -0.013
H16 1.348 -0.709 0.178 -0.006 0.227 -0.402
H17 0.055 2.442 -1.946 0.150 -0.409 0.175
H18 -0.275 0.742 -2.127 -0.224 -0.133 -0.326
H19 -0.717 2.393 0.413 -0.449 -0.621 -0.925
H20 -1.983 1.783 -0.721 -0.234 0.211 -0.358
H21 -0.218 1.109 2.301 0.421 1.188 0.375
H22 -0.202 -0.976 3.535 -0.101 0.046 -0.376
H23 -1.089 -3.070 2.481 0.157 0.827 -0.348
H24 -1.907 -2.962 0.177 -0.045 -0.153 -0.077
H25 -1.929 -0.852 -1.081 -0.070 -0.142 0.309

Bond to hydrogen, length, relaxed length, force on H away from its neighbour:
C3–H15 1.085 1.088 0.195
C3–H16 1.106 1.091 -0.411
C7–H17 1.106 1.090 -0.444
C7–H18 1.087 1.093 0.377
C8–H19 1.133 1.091 -1.158
C8–H20 1.077 1.092 0.387
C10–H21 1.049 1.082 1.287
C11–H22 1.094 1.080 -0.389
C12–H23 1.107 1.081 -0.894
C13–H24 1.077 1.081 0.176
C14–H25 1.092 1.083 -0.279

## CC#CCCCc1ccco1

Energy above the relaxed shape: 7.009 eV

atom x y z Fx Fy Fz
C1 1.650 3.364 1.395 5.519 -1.628 -2.337
C2 1.496 2.395 0.357 -1.483 -5.773 -3.548
C3 1.243 1.411 -0.420 1.897 4.125 2.428
C4 1.046 0.333 -1.427 1.719 0.582 2.672
C5 1.198 -1.054 -0.839 6.783 9.531 10.843
C6 0.405 -1.505 0.347 6.036 6.752 2.714
C7 -0.965 -1.404 0.150 3.458 -1.249 2.611
C8 -1.938 -0.743 0.619 -2.527 9.639 6.300
C9 -3.181 -1.113 0.122 5.455 -3.097 -2.775
C10 -2.709 -2.051 -0.744 -2.187 -6.369 -1.181
O11 -1.396 -2.411 -0.463 -3.152 -2.636 -5.392
H12 1.558 4.255 0.967 -0.862 4.018 -1.225
H13 1.188 3.238 2.230 -3.889 -0.848 4.660
H14 2.703 3.381 1.799 -0.485 -0.229 -0.790
H15 1.434 0.470 -2.415 1.087 0.120 -0.153
H16 0.076 0.373 -1.572 -5.230 0.497 -1.137
H17 2.403 -1.093 -0.634 -2.722 -0.345 0.118
H18 1.114 -1.579 -1.497 -1.942 -10.884 -13.278
H19 0.899 -0.538 1.089 -2.140 -2.733 -1.173
H20 0.934 -2.327 0.722 -0.369 -1.753 0.669
H21 -1.790 0.217 1.316 -0.210 -2.350 -1.621
H22 -4.118 -0.879 0.111 -5.049 2.040 0.617
H23 -3.153 -3.002 -1.288 0.291 2.592 0.978

Bond to hydrogen, length, relaxed length, force on H away from its neighbour:
C1–H12 0.993 1.087 4.214
C1–H13 0.963 1.089 6.020
C1–H14 1.128 1.088 -0.739
C4–H15 1.070 1.091 0.551
C4–H16 0.982 1.090 5.356
C5–H17 1.223 1.090 -2.651
C5–H18 0.846 1.091 17.275
C6–H19 1.315 1.091 -3.475
C6–H20 1.047 1.091 1.429
C8–H21 1.196 1.076 -2.858
C9–H22 0.966 1.076 5.385
C10–H23 1.182 1.073 -2.645

## C[S@@](=O)[C@H]1CC[C@@H](CCl)C1=O

Energy above the relaxed shape: 9.528 eV

atom x y z Fx Fy Fz
C1 -1.398 1.426 -2.667 7.190 6.421 14.860
S2 -1.795 0.240 -1.200 2.219 -4.940 -2.632
O3 -0.854 -1.041 -1.668 -2.345 2.772 1.429
C4 -1.054 0.746 0.361 4.016 0.213 -4.339
C5 -1.165 -0.091 1.513 8.302 3.854 -0.922
C6 0.091 -0.911 1.305 -8.948 -12.258 7.959
C7 1.245 -0.539 0.854 2.805 11.993 1.949
C8 2.133 -1.193 0.077 2.881 -2.836 -0.373
Cl9 3.025 -2.458 1.302 -0.880 1.201 -2.067
C10 0.623 0.770 0.069 1.227 2.383 -3.381
O11 1.227 1.638 -0.632 -2.370 -3.375 2.823
H12 -1.653 0.956 -3.390 -3.499 -5.358 -9.070
H13 -1.908 2.261 -2.080 0.492 -0.193 -2.410
H14 -0.044 1.506 -2.387 -4.298 -0.026 -1.493
H15 -1.150 1.732 0.327 -1.310 4.469 0.833
H16 -1.997 -0.498 1.568 -7.197 -4.506 1.082
H17 -0.906 0.537 2.323 -0.531 0.713 1.246
H18 0.218 -1.415 2.637 -0.094 0.901 -3.676
H19 -0.211 -1.912 0.750 0.239 1.777 0.962
H20 1.682 0.175 1.672 0.305 -1.175 -0.996
H21 2.782 -0.471 -0.322 1.768 0.221 -0.343
H22 1.495 -1.510 -0.696 0.025 -2.250 -1.439

Bond to hydrogen, length, relaxed length, force on H away from its neighbour:
C1–H12 0.899 1.087 11.085
C1–H13 1.141 1.089 -1.601
C1–H14 1.385 1.087 -4.505
C4–H15 0.991 1.089 4.544
C5–H16 0.928 1.090 8.494
C5–H17 1.057 1.091 1.248
C6–H18 1.430 1.087 -3.750
C6–H19 1.184 1.089 -2.015
C7–H20 1.170 1.094 -1.299
C8–H21 1.050 1.085 1.376
C8–H22 1.051 1.086 1.721

## CC(=O)/C=C(/O)c1ccc(F)cc1

Energy above the relaxed shape: 2.108 eV

atom x y z Fx Fy Fz
C1 0.350 -3.199 1.917 2.051 -0.258 3.002
C2 0.282 -1.896 1.279 -3.427 3.282 3.157
O3 -0.296 -0.942 1.892 1.128 -1.493 -0.895
C4 0.766 -1.772 0.007 2.324 0.901 -5.759
C5 0.697 -0.738 -0.961 -3.863 1.027 9.155
O6 1.149 -0.892 -2.086 2.734 -0.352 -6.880
C7 -0.008 0.608 -0.623 1.438 -2.886 -2.601
C8 0.526 1.371 0.349 -1.285 4.127 3.604
C9 -0.062 2.711 0.623 -2.179 -5.231 -7.085
C10 -1.088 3.075 -0.385 2.600 1.483 3.142
F11 -1.582 4.343 -0.216 -0.107 -0.862 -0.296
C12 -1.467 2.340 -1.471 1.031 -1.254 1.702
C13 -0.929 1.045 -1.553 -0.282 2.143 0.361
H14 -0.034 -3.972 1.320 -0.682 -1.068 -0.676
H15 1.455 -3.393 2.029 -0.873 -0.195 -0.054
H16 -0.060 -3.171 2.979 0.254 -0.054 -1.643
H17 1.332 -2.603 -0.434 -0.275 -0.025 0.449
H18 1.177 -0.086 -2.655 -0.256 -0.827 0.957
H19 1.169 0.971 1.134 0.072 -0.029 -0.630
H20 0.100 3.277 1.417 0.957 2.401 3.209
H21 -2.236 2.701 -2.066 -1.049 0.505 -1.275
H22 -1.210 0.519 -2.409 -0.308 -1.334 -0.940

Bond to hydrogen, length, relaxed length, force on H away from its neighbour:
C1–H14 1.049 1.090 1.421
C1–H15 1.127 1.091 -0.827
C1–H16 1.139 1.085 -1.625
C4–H17 1.098 1.082 -0.303
O6–H18 0.987 0.961 -1.234
C8–H19 1.091 1.079 -0.400
C9–H20 0.988 1.079 4.109
C12–H21 1.037 1.080 1.685
C13–H22 1.043 1.082 1.527